Calculated conformers (isolated molecules, atoms numbered as in the SMILES, hydrogens last, from a machine-learned potential, ±0.4 kJ/mol)

C=C(C)Cc1cccc(B(O)O)c1:

{"conformer": "1", "shape": "C1-C2-C4-C5 -118°; C2-C4-C5-C6 -116°; C8-C9-B10-O11 0°; C9-B10-O11-H24 -180°; C9-B10-O12-H25 0°", "relative_energy_kj_per_mol": 0.0}
{"conformer": "2", "shape": "C1-C2-C4-C5 -117°; C2-C4-C5-C6 66°; C8-C9-B10-O11 -179°; C9-B10-O11-H24 -180°; C9-B10-O12-H25 0°", "relative_energy_kj_per_mol": 0.2}
{"conformer": "3", "shape": "C1-C2-C4-C5 -119°; C2-C4-C5-C6 65°; C8-C9-B10-O11 -180°; C9-B10-O11-H24 0°; C9-B10-O12-H25 -180°", "relative_energy_kj_per_mol": 0.8}

C=C(C)Cc1cccc(C#N)c1:

{"conformer": "1", "shape": "C1-C2-C4-C5 -116°; C2-C4-C5-C6 62°", "relative_energy_kj_per_mol": 0.0}
{"conformer": "2", "shape": "C1-C2-C4-C5 -115°; C2-C4-C5-C6 -127°", "relative_energy_kj_per_mol": 0.3}
{"conformer": "3", "shape": "C1-C2-C4-C5 1°; C2-C4-C5-C6 -90°", "relative_energy_kj_per_mol": 1.0}